Isomers (computed, gas phase, 298.15 K)

C15H26N2O3S (±0.3 kcal/mol):

| isomer | ΔH relative to the lowest isomer listed (kcal/mol) |
| --- | --- |
| CCOC[C@@H](C)[C@]12CCC[C@@]1([N+](=O)[O-])[C@@H]1NCC[C@@H]1SC2 | 0.0 |
| CCOC[C@@H](C)[C@@]12CCC[C@@]1([N+](=O)[O-])[C@@H]1NCC[C@H]1SC2 | 6.4 |
| CCOC[C@@H](C)[C@@]12CCC[C@@]1([N+](=O)[O-])[C@H]1NCC[C@H]1SC2 | 7.3 |
| CCOC[C@@H](C)[C@@]12CCC[C@@]1([N+](=O)[O-])[C@@H]1NCC[C@@H]1SC2 | 9.0 |

C14H26FNS (±0.3 kcal/mol):

| isomer | ΔH relative to the lowest isomer listed (kcal/mol) |
| --- | --- |
| CS[C@@H]1C[C@@H]2[C@H](F)CCN[C@H]2C[C@H]1C(C)(C)C | 0.0 |
| CS[C@@H]1C[C@@H]2[C@@H](F)CCN[C@@H]2C[C@@H]1C(C)(C)C | 1.1 |
| CS[C@@H]1C[C@@H]2[C@H](F)CCN[C@@H]2C[C@H]1C(C)(C)C | 1.3 |
| CS[C@@H]1C[C@@H]2[C@@H](F)CCN[C@@H]2C[C@H]1C(C)(C)C | 7.2 |

C6H12N2O2 (±0.2 kcal/mol):

| isomer | ΔH relative to the lowest isomer listed (kcal/mol) |
| --- | --- |
| NC(=O)[C@@H]1CCC[C@H](N)O1 | 0.0 |
| NC(=O)[C@@H]1CCC[C@@H](N)O1 | 2.0 |

C10H19NO (±0.2 kcal/mol):

| isomer | ΔH relative to the lowest isomer listed (kcal/mol) |
| --- | --- |
| C1CC[C@@H]2OCCCC[C@H]2NC1 | 0.0 |
| C1CC[C@@H]2OCCCC[C@@H]2NC1 | 0.8 |

C14H18N4O2 (±0.3 kcal/mol):

| isomer | ΔH relative to the lowest isomer listed (kcal/mol) |
| --- | --- |
| O=C(Nc1ccncn1)O/N=C/[C@@H]1C[C@H]2CCCC[C@H]21 | 0.0 |
| O=C(Nc1ccncn1)O/N=C/[C@@H]1C[C@@H]2CCCC[C@@H]21 | 0.2 |
| O=C(Nc1ccncn1)O/N=C/[C@@H]1C[C@@H]2CCCC[C@H]21 | 3.9 |
| O=C(Nc1ccncn1)O/N=C/[C@@H]1C[C@H]2CCCC[C@@H]21 | 5.2 |

C10H17Cl (±0.2 kcal/mol):

| isomer | ΔH relative to the lowest isomer listed (kcal/mol) |
| --- | --- |
| Cl[C@@]12CCCCC[C@@H]1CCC2 | 0.0 |
| Cl[C@@]12CCCCC[C@H]1CCC2 | 1.0 |

C12H9F3N2O3 (±0.9 kcal/mol):

| isomer | ΔH relative to the lowest isomer listed (kcal/mol) |
| --- | --- |
| CC(=O)c1c[nH]c(OC(=O)n2cccc2C(F)(F)F)c1 | 0.0 |
| N/C(=C\c1ccno1)c1ccc(O)cc1OC(F)(F)F | 28.3 |
| C#Cc1cc(/C=N/O)c(C)c(OC(F)(F)F)c1/C=N/O | 104.5 |

C5H9BN2O3 (±0.5 kcal/mol):

| isomer | ΔH relative to the lowest isomer listed (kcal/mol) |
| --- | --- |
| CC(=O)N/C=C\C=N\B(O)O | 0.0 |
| CC(=O)NC[C@@H](C#N)B(O)O | 1.5 |
| CC(=O)N[C@@H](C#N)CB(O)O | 2.5 |
| CN(CB(O)O)C(=O)CC#N | 13.1 |
| OCCc1cc(B(O)O)[nH]n1 | 19.7 |
| N#CCCC(=N)OCB(O)O | 21.6 |
| CO/C(CC#N)=N/CB(O)O | 31.3 |
| Cc1cc(N(O)B(O)O)c[nH]1 | 34.0 |
| CC(=O)N/N=C/C=C/B(O)O | 34.6 |
| CC(C)OB(O)c1ncno1 | 42.4 |
| CN(C)c1cc(B(O)O)no1 | 46.5 |
| CCOB(OC)c1cnno1 | 72.3 |